Calculated forces (kcal/mol/Å, ±0.2) and positions (Å), distorted molecules. Atoms in the order of the SMILES, hydrogens last

# CC(=O)Nc1cccnc1-c1ccncc1

Energy above the relaxed shape: 12.0 kcal/mol

atom Fx Fy Fz x y z
C1 15.7 10.1 -11.6 -2.358 0.036 -2.770
C2 -146.1 -121.0 186.8 -0.860 0.463 -2.645
O3 114.8 96.7 -148.8 -0.266 0.972 -3.441
N4 17.4 15.3 -25.0 -0.420 0.113 -1.329
C5 -5.2 -2.7 2.6 0.859 0.370 -0.815
C6 -0.9 -0.1 0.4 1.918 0.814 -1.606
C7 0.6 0.4 -0.6 3.164 0.966 -1.018
C8 0.7 0.0 1.1 3.326 0.649 0.322
N9 0.4 0.2 0.1 2.321 0.231 1.091
C10 2.3 0.3 1.1 1.105 0.120 0.549
C11 0.1 0.4 -0.5 0.038 -0.315 1.484
C12 -0.2 0.0 0.0 0.260 -1.388 2.344
C13 0.4 -0.6 0.2 -0.745 -1.765 3.224
N14 -0.5 0.2 0.1 -1.930 -1.153 3.313
C15 0.7 -0.3 0.0 -2.127 -0.112 2.502
C16 -0.6 0.0 0.4 -1.190 0.341 1.580
H17 5.6 1.1 0.6 -2.691 -0.742 -2.085
H18 0.2 0.1 -0.3 -2.973 0.922 -2.620
H19 -3.7 -1.1 -1.3 -2.492 -0.297 -3.794
H20 -3.4 0.9 -5.3 -1.058 -0.341 -0.700
H21 2.1 -0.1 0.8 1.752 1.025 -2.649
H22 0.0 -0.1 0.1 4.004 1.313 -1.602
H23 -0.3 0.0 -0.4 4.290 0.733 0.804
H24 0.2 -0.2 0.0 1.206 -1.907 2.327
H25 -0.1 0.4 -0.2 -0.594 -2.603 3.894
H26 -0.2 0.2 0.0 -3.081 0.391 2.597
H27 0.1 -0.1 -0.1 -1.407 1.209 0.973

Bond to hydrogen, length, relaxed length, force on H away from its neighbour:
C1–H17 1.089 1.089 -2.1
C1–H18 1.089 1.089 -0.1
C1–H19 1.085 1.085 2.0
N4–H20 1.004 1.004 -1.6
C6–H21 1.077 1.077 -1.1
C7–H22 1.080 1.080 -0.1
C8–H23 1.081 1.081 -0.4
C12–H24 1.079 1.079 0.3
C13–H25 1.083 1.083 -0.4
C15–H26 1.083 1.083 0.3
C16–H27 1.081 1.081 0.0

# O=C(O)C/C(O)=C/C(=O)CC(F)(F)F

Energy above the relaxed shape: 175.7 kcal/mol

atom Fx Fy Fz x y z
O1 -54.5 -18.2 10.8 -1.432 1.818 2.334
C2 61.4 133.7 70.1 -2.210 0.854 2.251
O3 -14.8 21.5 -0.8 -3.339 0.645 2.919
C4 20.0 -210.1 -69.8 -1.866 -0.198 1.481
C5 -75.0 138.2 -150.0 -0.359 -0.598 1.199
O6 -16.9 -19.8 54.3 0.406 -0.781 2.150
C7 -16.0 -90.3 218.0 0.128 -0.001 -0.392
C8 128.9 0.4 -139.2 1.468 -0.057 -0.269
O9 -104.9 13.8 10.5 2.520 -0.379 0.414
C10 -0.5 154.2 122.8 2.026 0.281 -1.931
C11 190.9 -123.9 -50.1 1.416 -0.504 -2.904
F12 -83.6 16.8 -22.3 0.231 -0.748 -3.108
F13 -29.5 30.4 -6.4 1.999 -1.857 -2.590
F14 -57.5 2.2 8.9 2.223 -0.269 -4.069
H15 -0.3 0.7 8.6 -3.646 1.509 3.218
H16 -12.2 30.7 -37.6 -2.112 -1.137 2.163
H17 37.3 -16.8 37.7 -2.560 -0.150 0.530
H18 65.7 -3.3 -17.4 1.285 -0.663 1.819
H19 -12.4 12.8 -37.1 -0.760 0.196 -0.888
H20 -51.4 -9.3 -18.3 3.178 0.287 -1.824
H21 25.1 -63.6 7.4 1.651 1.451 -2.109

Bond to hydrogen, length, relaxed length, force on H away from its neighbour:
O3–H15 0.964 0.966 3.4
C4–H16 1.186 1.089 -43.4
C4–H17 1.178 1.090 -53.1
O6–H18 0.947 0.992 66.7
C7–H19 1.036 1.077 30.8
C10–H20 1.157 1.086 -52.9
C10–H21 1.241 1.089 -68.6

# C#CC/N=C/C=C/c1ccc(F)cc1

Energy above the relaxed shape: 77.6 kcal/mol

atom Fx Fy Fz x y z
C1 183.8 131.0 175.6 -5.296 0.955 -2.684
C2 -409.4 -287.7 -386.9 -4.369 1.618 -1.794
C3 199.8 145.4 184.4 -3.572 2.181 -1.056
N4 14.3 -3.4 16.1 -2.780 1.209 -0.314
C5 0.9 -0.2 -0.8 -1.525 1.222 -0.540
C6 -0.9 -0.9 -0.4 -0.628 0.306 0.138
C7 1.2 0.4 -0.4 0.694 0.316 -0.099
C8 -0.6 -0.1 0.5 1.703 -0.546 0.513
C9 0.2 0.0 0.0 1.382 -1.561 1.424
C10 0.1 0.5 -0.3 2.369 -2.351 1.990
C11 -0.6 -0.5 0.3 3.690 -2.120 1.639
F12 0.1 0.0 0.0 4.646 -2.883 2.188
C13 0.3 0.2 -0.3 4.051 -1.134 0.743
C14 -0.2 0.4 -0.1 3.047 -0.353 0.184
H15 -3.0 -2.0 -2.3 -5.978 0.466 -3.331
H16 5.1 8.8 9.8 -4.130 2.781 -0.336
H17 8.3 8.4 4.4 -2.947 2.860 -1.648
H18 0.3 0.3 0.3 -1.073 1.922 -1.253
H19 0.0 0.0 0.0 -1.088 -0.379 0.838
H20 -0.2 -0.3 0.2 1.074 1.040 -0.815
H21 0.0 0.1 0.0 0.351 -1.740 1.694
H22 0.0 -0.3 0.1 2.132 -3.135 2.694
H23 0.2 0.0 0.0 5.091 -0.987 0.494
H24 0.1 0.0 0.0 3.311 0.426 -0.520

Bond to hydrogen, length, relaxed length, force on H away from its neighbour:
C1–H15 1.060 1.060 4.3
C3–H16 1.091 1.091 8.7
C3–H17 1.096 1.096 7.6
C5–H18 1.097 1.097 0.1
C6–H19 1.082 1.082 0.0
C7–H20 1.087 1.087 -0.4
C9–H21 1.081 1.081 0.0
C10–H22 1.080 1.080 0.3
C13–H23 1.079 1.079 0.2
C14–H24 1.083 1.083 0.0

# C=CCC[C@H](Br)[S@@](C)=O

Energy above the relaxed shape: 8.0 kcal/mol

atom Fx Fy Fz x y z
C1 -2.3 17.3 70.4 -1.157 -0.306 2.099
C2 -12.0 0.9 -11.5 -1.417 0.948 1.742
C3 58.2 -27.2 -8.3 -1.573 1.425 0.324
C4 -55.5 -9.1 28.6 -0.989 0.448 -0.746
C5 40.6 -21.0 -2.6 0.452 0.292 -0.685
Br6 2.4 0.4 -0.3 1.382 1.832 -1.402
S7 9.0 3.0 9.7 0.938 -1.216 -1.688
C8 -11.5 -45.4 -10.0 2.657 -1.299 -1.064
O9 4.4 11.2 -1.9 0.228 -2.370 -1.067
H10 6.3 -23.5 -28.3 -0.961 -1.114 1.472
H11 -1.6 7.7 -31.7 -1.119 -0.556 3.200
H12 4.4 -2.7 2.0 -1.655 1.693 2.495
H13 -47.6 7.8 -6.7 -2.566 1.587 0.083
H14 3.1 13.1 3.0 -1.055 2.359 0.182
H15 7.7 12.4 -0.3 -1.451 -0.557 -0.600
H16 -2.1 7.1 -15.9 -1.306 0.763 -1.717
H17 -2.0 3.8 -1.8 0.843 0.107 0.318
H18 -13.3 18.6 14.4 3.109 -2.203 -1.563
H19 9.3 23.1 -2.3 3.223 -0.459 -1.369
H20 2.6 2.5 -6.3 2.602 -1.449 0.020

Bond to hydrogen, length, relaxed length, force on H away from its neighbour:
C1–H10 1.041 1.083 36.5
C1–H11 1.130 1.080 -32.7
C2–H12 1.086 1.084 -1.4
C3–H13 1.035 1.094 48.5
C3–H14 1.077 1.092 12.5
C4–H15 1.116 1.092 -14.4
C4–H16 1.069 1.090 17.2
C5–H17 1.092 1.088 -3.0
C8–H18 1.127 1.088 -26.6
C8–H19 1.058 1.086 24.0
C8–H20 1.096 1.089 -6.7

# COc1ccc([C@H](O)[C@H](O)C=O)cc1

Energy above the relaxed shape: 57.7 kcal/mol

atom Fx Fy Fz x y z
C1 34.1 19.3 131.0 -2.972 -1.033 -3.288
O2 55.1 19.6 13.5 -1.593 -1.268 -3.058
C3 -214.3 0.6 -54.8 -0.869 -0.605 -1.971
C4 180.2 -8.3 34.4 0.395 -0.753 -1.965
C5 5.2 -22.2 -35.7 1.122 -0.130 -0.874
C6 176.5 3.0 16.3 0.401 0.598 0.077
C7 -33.8 -33.8 14.7 1.241 1.276 1.212
O8 -17.3 18.7 48.3 2.647 1.294 0.933
C9 34.9 15.1 11.2 0.910 0.470 2.557
O10 -119.3 148.4 -113.1 1.647 1.102 3.616
C11 69.4 -20.8 76.4 1.397 -0.947 2.489
O12 -76.3 34.6 -76.2 2.263 -1.391 3.334
C13 -111.8 -25.7 -49.4 -0.873 0.777 -0.032
C14 16.7 0.6 -3.6 -1.612 0.172 -1.056
H15 -23.8 -49.1 -80.0 -3.211 -1.588 -4.073
H16 -14.5 22.1 -25.1 -3.413 -1.507 -2.359
H17 -6.2 6.9 0.0 -3.195 0.015 -3.405
H18 -15.5 12.6 13.6 0.953 -1.348 -2.718
H19 -35.1 4.2 2.9 2.245 -0.222 -0.842
H20 14.4 3.8 -9.7 0.782 2.246 1.451
H21 -18.5 -18.1 -39.9 3.057 1.651 1.788
H22 15.9 2.7 -6.3 -0.187 0.475 2.764
H23 101.3 -146.6 97.6 2.074 0.495 4.029
H24 -1.7 -20.2 -11.7 0.974 -1.535 1.704
H25 -28.9 39.3 43.8 -1.424 1.265 0.671
H26 13.4 -7.0 1.8 -2.684 0.364 -1.164

Bond to hydrogen, length, relaxed length, force on H away from its neighbour:
C1–H15 0.991 1.084 96.6
C1–H16 1.132 1.092 -24.2
C1–H17 1.078 1.090 8.0
C4–H18 1.110 1.080 -23.8
C5–H19 1.127 1.080 -35.2
C7–H20 1.099 1.096 -4.8
O8–H21 1.013 0.962 -47.5
C9–H22 1.116 1.098 -16.8
O10–H23 0.849 0.967 203.2
C11–H24 1.068 1.098 20.4
C13–H25 1.018 1.083 64.7
C14–H26 1.094 1.079 -14.5

# C=CCC/C=C/CO

Energy above the relaxed shape: 9.0 kcal/mol

atom Fx Fy Fz x y z
C1 50.6 -1.9 -14.6 0.901 -2.037 1.486
C2 23.5 0.2 -0.3 0.971 -0.725 1.677
C3 -1.0 17.1 -10.0 -0.171 0.129 2.065
C4 17.7 -8.2 0.5 -0.397 1.273 1.041
C5 13.8 -0.5 -1.5 -0.786 0.780 -0.306
C6 20.6 16.3 21.3 -0.113 0.922 -1.444
C7 -15.4 45.4 -25.3 -0.497 0.326 -2.726
O8 39.0 -80.0 51.6 0.434 -0.544 -3.241
H9 -26.5 -18.9 2.6 -0.004 -2.547 1.605
H10 -26.3 13.1 9.8 1.815 -2.611 1.173
H11 -12.8 -1.5 0.9 1.954 -0.245 1.550
H12 3.6 4.4 4.7 -0.008 0.568 3.042
H13 -11.9 -7.4 -1.6 -1.058 -0.473 2.159
H14 2.0 -0.7 -0.9 0.513 1.870 0.972
H15 -16.3 11.1 9.5 -1.152 1.932 1.405
H16 -27.6 -15.3 0.9 -1.658 0.190 -0.346
H17 -0.5 -1.3 -4.7 0.817 1.487 -1.405
H18 -20.2 -13.8 2.6 -1.474 -0.096 -2.646
H19 -2.5 -3.7 11.6 -0.568 1.104 -3.515
H20 -9.9 45.5 -57.2 0.624 -1.229 -2.475

Bond to hydrogen, length, relaxed length, force on H away from its neighbour:
C1–H9 1.046 1.083 32.5
C1–H10 1.124 1.080 -30.8
C2–H11 1.101 1.086 -12.2
C3–H12 1.083 1.093 6.6
C3–H13 1.076 1.092 13.8
C4–H14 1.091 1.091 1.3
C4–H15 1.066 1.093 21.6
C5–H16 1.054 1.087 31.4
C6–H17 1.089 1.086 -1.3
C7–H18 1.067 1.093 24.1
C7–H19 1.110 1.089 -10.7
O8–H20 1.045 0.959 -73.6

# COc1ccc(C/N=C\CO)cc1

Energy above the relaxed shape: 13.4 kcal/mol

atom Fx Fy Fz x y z
C1 -34.2 29.1 -7.1 3.419 1.963 -1.351
O2 14.6 1.4 -19.4 2.726 0.797 -1.740
C3 34.9 37.5 1.2 1.810 0.278 -0.903
C4 -69.0 -84.5 11.8 1.234 -0.862 -1.298
C5 42.3 63.3 -2.4 0.255 -1.522 -0.482
C6 -13.3 -52.6 -30.9 -0.098 -0.933 0.760
C7 -25.3 26.7 -7.5 -1.129 -1.620 1.604
N8 34.6 -19.8 26.4 -2.333 -2.028 0.816
C9 -43.7 21.9 -43.6 -3.069 -1.122 0.381
C10 35.8 17.9 23.2 -2.927 0.368 0.405
O11 -40.0 3.9 9.7 -2.337 0.895 -0.793
C12 28.5 48.4 14.1 0.521 0.202 1.137
C13 -16.9 38.7 71.7 1.499 0.814 0.299
H14 32.3 -24.6 -6.0 2.647 2.810 -1.192
H15 6.8 0.9 8.9 3.959 1.792 -0.435
H16 -9.8 -2.1 9.6 4.112 2.209 -2.171
H17 5.2 -2.0 -14.0 1.501 -1.325 -2.218
H18 -11.6 -25.2 -8.2 -0.222 -2.388 -0.829
H19 12.1 -23.9 9.8 -0.753 -2.498 2.051
H20 -1.9 -3.8 -0.6 -1.406 -0.936 2.415
H21 7.4 -5.2 7.7 -3.932 -1.420 -0.242
H22 -6.4 -1.4 -10.3 -2.311 0.666 1.282
H23 -7.9 0.4 -5.8 -3.881 0.854 0.538
H24 28.3 -13.0 -0.9 -1.477 0.531 -0.875
H25 6.9 -7.5 -21.0 0.267 0.669 2.116
H26 -9.9 -24.8 -16.4 1.965 1.749 0.707

Bond to hydrogen, length, relaxed length, force on H away from its neighbour:
C1–H14 1.157 1.092 -40.4
C1–H15 1.077 1.090 10.8
C1–H16 1.101 1.084 -13.8
C4–H17 1.064 1.081 14.3
C5–H18 1.048 1.081 28.8
C7–H19 1.055 1.089 28.4
C7–H20 1.096 1.093 -2.3
C9–H21 1.105 1.089 -8.7
C10–H22 1.112 1.091 -12.0
C10–H23 1.079 1.088 6.5
O11–H24 0.937 0.963 31.1
C12–H25 1.114 1.084 -23.2
C13–H26 1.122 1.079 -30.8

# N#Cc1nccc(-c2ccncc2)n1

Energy above the relaxed shape: 8.9 kcal/mol

atom Fx Fy Fz x y z
N1 0.4 -0.8 0.3 3.432 -3.657 0.009
C2 -0.6 1.0 -0.4 2.877 -2.703 -0.333
C3 -0.2 0.4 0.4 2.180 -1.505 -0.757
N4 -0.8 0.5 0.0 2.682 -0.879 -1.819
C5 0.9 -1.1 0.3 2.024 0.227 -2.177
C6 -1.0 0.5 0.4 0.906 0.683 -1.500
C7 -1.0 2.8 -3.8 0.463 -0.063 -0.408
C8 26.9 -36.3 36.4 -0.718 0.317 0.395
C9 8.3 64.6 -144.3 -1.689 1.158 0.016
C10 -29.7 -0.6 42.3 -2.765 1.516 0.730
N11 -7.4 -0.7 10.7 -2.940 1.023 1.957
C12 -1.8 1.2 0.3 -2.010 0.173 2.404
C13 6.7 -7.6 5.7 -0.896 -0.211 1.672
N14 -0.7 0.1 0.4 1.117 -1.168 -0.031
H15 0.1 0.1 -0.2 2.416 0.760 -3.032
H16 -0.4 0.1 0.2 0.412 1.591 -1.807
H17 -2.9 -22.8 53.0 -1.623 1.628 -1.073
H18 3.3 -0.8 -3.0 -3.529 2.195 0.376
H19 0.2 -0.1 0.1 -2.168 -0.219 3.400
H20 -0.5 -0.4 1.4 -0.178 -0.908 2.076

Bond to hydrogen, length, relaxed length, force on H away from its neighbour:
C5–H15 1.081 1.081 0.2
C6–H16 1.078 1.078 0.2
C9–H17 1.188 1.080 -57.8
C10–H18 1.082 1.082 -1.9
C12–H19 1.082 1.082 0.1
C13–H20 1.079 1.079 0.4